Bond lengths and angles, computed (isolated molecules, atoms numbered as in the SMILES, hydrogens last)

**O[C@H]1CCCC[C@H]2CCC[C@H]2[C@@H]1C(F)(F)F**

| bond | length (Å) |
| --- | --- |
| O1-C2 | 1.422 |
| C2-C3 | 1.526 |
| C3-C4 | 1.529 |
| C4-C5 | 1.528 |
| C5-C6 | 1.529 |
| C6-C7 | 1.522 |
| C7-C8 | 1.531 |
| C8-C9 | 1.534 |
| C9-C10 | 1.544 |
| C10-C11 | 1.546 |
| C11-C12 | 1.551 |
| C12-C13 | 1.515 |
| C13-F14 | 1.353 |
| C13-F15 | 1.339 |
| C13-F16 | 1.337 |
| C12-C2 | 1.551 |
| C11-C7 | 1.546 |
| O1-H17 | 0.958 |
| C2-H18 | 1.096 |
| C3-H19 | 1.091 |
| C3-H20 | 1.090 |
| C4-H21 | 1.092 |
| C4-H22 | 1.091 |
| C5-H23 | 1.095 |
| C5-H24 | 1.091 |
| C6-H25 | 1.093 |
| C6-H26 | 1.094 |
| C7-H27 | 1.097 |
| C8-H28 | 1.090 |
| C8-H29 | 1.094 |
| C9-H30 | 1.087 |
| C9-H31 | 1.089 |
| C10-H32 | 1.091 |
| C10-H33 | 1.085 |
| C11-H34 | 1.087 |
| C12-H35 | 1.091 |

| angle | value (degrees) |
| --- | --- |
| O1-C2-C3 | 104.8 |
| O1-C2-C12 | 110.9 |
| C3-C2-C12 | 118.1 |
| C2-C3-C4 | 117.5 |
| C3-C4-C5 | 117.0 |
| C4-C5-C6 | 116.0 |
| C5-C6-C7 | 116.3 |
| C6-C7-C8 | 112.5 |
| C6-C7-C11 | 119.7 |
| C8-C7-C11 | 102.7 |
| C7-C8-C9 | 105.1 |
| C8-C9-C10 | 104.9 |
| C9-C10-C11 | 107.0 |
| C10-C11-C12 | 119.5 |

**O[C@H]1CCCC[C@H]2CCC[C@@H]2[C@@H]1C(F)(F)F**

| bond | length (Å) |
| --- | --- |
| O1-C2 | 1.427 |
| C2-C3 | 1.527 |
| C3-C4 | 1.530 |
| C4-C5 | 1.530 |
| C5-C6 | 1.536 |
| C6-C7 | 1.527 |
| C7-C8 | 1.528 |
| C8-C9 | 1.531 |
| C9-C10 | 1.545 |
| C10-C11 | 1.548 |
| C11-C12 | 1.534 |
| C12-C13 | 1.519 |
| C13-F14 | 1.336 |
| C13-F15 | 1.353 |
| C13-F16 | 1.341 |
| C12-C2 | 1.552 |
| C11-C7 | 1.531 |
| O1-H17 | 0.959 |
| C2-H18 | 1.094 |
| C3-H19 | 1.092 |
| C3-H20 | 1.090 |
| C4-H21 | 1.094 |
| C4-H22 | 1.092 |
| C5-H23 | 1.091 |
| C5-H24 | 1.093 |
| C6-H25 | 1.092 |
| C6-H26 | 1.092 |
| C7-H27 | 1.094 |
| C8-H28 | 1.093 |
| C8-H29 | 1.090 |
| C9-H30 | 1.090 |
| C9-H31 | 1.088 |
| C10-H32 | 1.090 |
| C10-H33 | 1.086 |
| C11-H34 | 1.090 |
| C12-H35 | 1.093 |

| angle | value (degrees) |
| --- | --- |
| O1-C2-C3 | 105.2 |
| O1-C2-C12 | 109.5 |
| C3-C2-C12 | 115.7 |
| C2-C3-C4 | 116.2 |
| C3-C4-C5 | 119.7 |
| C4-C5-C6 | 115.6 |
| C5-C6-C7 | 115.3 |
| C6-C7-C8 | 114.6 |
| C6-C7-C11 | 115.4 |
| C8-C7-C11 | 101.4 |
| C7-C8-C9 | 103.6 |
| C8-C9-C10 | 105.2 |
| C9-C10-C11 | 105.3 |
| C10-C11-C12 | 115.5 |

**O[C@H]1CCCCC[C@H](C(F)F)[C@H]1F**

| bond | length (Å) |
| --- | --- |
| O1-C2 | 1.419 |
| C2-C3 | 1.514 |
| C3-C4 | 1.523 |
| C4-C5 | 1.533 |
| C5-C6 | 1.536 |
| C6-C7 | 1.530 |
| C7-C8 | 1.534 |
| C8-C9 | 1.518 |
| C9-F10 | 1.361 |
| C9-F11 | 1.363 |
| C8-C12 | 1.533 |
| C12-F13 | 1.409 |
| C12-C2 | 1.525 |
| O1-H14 | 0.961 |
| C2-H15 | 1.096 |
| C3-H16 | 1.091 |
| C3-H17 | 1.090 |
| C4-H18 | 1.092 |
| C4-H19 | 1.093 |
| C5-H20 | 1.091 |
| C5-H21 | 1.091 |
| C6-H22 | 1.093 |
| C6-H23 | 1.091 |
| C7-H24 | 1.092 |
| C7-H25 | 1.090 |
| C8-H26 | 1.092 |
| C9-H27 | 1.085 |
| C12-H28 | 1.087 |

| angle | value (degrees) |
| --- | --- |
| O1-C2-C3 | 105.6 |
| O1-C2-C12 | 108.8 |
| C3-C2-C12 | 115.7 |
| C2-C3-C4 | 117.0 |
| C3-C4-C5 | 116.9 |
| C4-C5-C6 | 115.1 |
| C5-C6-C7 | 115.8 |
| C6-C7-C8 | 118.5 |
| C7-C8-C9 | 109.0 |
| C7-C8-C12 | 112.9 |
| C9-C8-C12 | 110.6 |
| C8-C9-F10 | 110.8 |
| C8-C9-F11 | 109.5 |
| F10-C9-F11 | 106.7 |

**O[C@H]1CCCCC[C@H](C(F)F)[C@@H]1F**

| bond | length (Å) |
| --- | --- |
| O1-C2 | 1.420 |
| C2-C3 | 1.518 |
| C3-C4 | 1.533 |
| C4-C5 | 1.536 |
| C5-C6 | 1.530 |
| C6-C7 | 1.529 |
| C7-C8 | 1.538 |
| C8-C9 | 1.514 |
| C9-F10 | 1.362 |
| C9-F11 | 1.360 |
| C8-C12 | 1.518 |
| C12-F13 | 1.411 |
| C12-C2 | 1.513 |
| O1-H14 | 0.961 |
| C2-H15 | 1.093 |
| C3-H16 | 1.092 |
| C3-H17 | 1.091 |
| C4-H18 | 1.090 |
| C4-H19 | 1.091 |
| C5-H20 | 1.093 |
| C5-H21 | 1.091 |
| C6-H22 | 1.092 |
| C6-H23 | 1.094 |
| C7-H24 | 1.090 |
| C7-H25 | 1.091 |
| C8-H26 | 1.091 |
| C9-H27 | 1.088 |
| C12-H28 | 1.090 |

| angle | value (degrees) |
| --- | --- |
| O1-C2-C3 | 105.9 |
| O1-C2-C12 | 108.6 |
| C3-C2-C12 | 115.2 |
| C2-C3-C4 | 117.8 |
| C3-C4-C5 | 116.0 |
| C4-C5-C6 | 115.4 |
| C5-C6-C7 | 118.2 |
| C6-C7-C8 | 114.6 |
| C7-C8-C9 | 110.4 |
| C7-C8-C12 | 114.2 |
| C9-C8-C12 | 109.1 |
| C8-C9-F10 | 109.3 |
| C8-C9-F11 | 110.3 |
| F10-C9-F11 | 106.6 |

**O[C@H]1CCCCC[C@H]([C@H](O)NCC2CNCNC2)C1**

| bond | length (Å) |
| --- | --- |
| O1-C2 | 1.437 |
| C2-C3 | 1.524 |
| C3-C4 | 1.530 |
| C4-C5 | 1.546 |
| C5-C6 | 1.532 |
| C6-C7 | 1.526 |
| C7-C8 | 1.529 |
| C8-C9 | 1.531 |
| C9-O10 | 1.424 |
| C9-N11 | 1.441 |
| N11-C12 | 1.458 |
| C12-C13 | 1.519 |
| C13-C14 | 1.529 |
| C14-N15 | 1.460 |
| N15-C16 | 1.455 |
| C16-N17 | 1.457 |
| N17-C18 | 1.460 |
| C8-C19 | 1.543 |
| C19-C2 | 1.522 |
| C18-C13 | 1.528 |
| O1-H20 | 0.959 |
| C2-H21 | 1.094 |
| C3-H22 | 1.095 |
| C3-H23 | 1.094 |
| C4-H24 | 1.091 |
| C4-H25 | 1.091 |
| C5-H26 | 1.091 |
| C5-H27 | 1.093 |
| C6-H28 | 1.092 |
| C6-H29 | 1.095 |
| C7-H30 | 1.094 |
| C7-H31 | 1.090 |
| C8-H32 | 1.094 |
| C9-H33 | 1.095 |
| O10-H34 | 0.966 |
| N11-H35 | 1.015 |
| C12-H36 | 1.095 |
| C12-H37 | 1.096 |
| C13-H38 | 1.099 |
| C14-H39 | 1.088 |
| C14-H40 | 1.096 |
| N15-H41 | 1.013 |
| C16-H42 | 1.093 |
| C16-H43 | 1.088 |
| N17-H44 | 1.013 |
| C18-H45 | 1.095 |
| C18-H46 | 1.091 |
| C19-H47 | 1.090 |
| C19-H48 | 1.090 |

| angle | value (degrees) |
| --- | --- |
| O1-C2-C3 | 111.4 |
| O1-C2-C19 | 106.6 |
| C3-C2-C19 | 115.1 |
| C2-C3-C4 | 118.0 |
| C3-C4-C5 | 116.0 |
| C4-C5-C6 | 116.5 |
| C5-C6-C7 | 116.9 |
| C6-C7-C8 | 113.7 |
| C7-C8-C9 | 112.1 |
| C7-C8-C19 | 112.3 |
| C9-C8-C19 | 110.4 |
| C8-C9-O10 | 111.3 |
| C8-C9-N11 | 109.7 |
| O10-C9-N11 | 112.9 |

**O[C@H]1CCCCC[C@H]([C@@H](O)NCC2CNCNC2)C1**

| bond | length (Å) |
| --- | --- |
| O1-C2 | 1.434 |
| C2-C3 | 1.534 |
| C3-C4 | 1.533 |
| C4-C5 | 1.528 |
| C5-C6 | 1.527 |
| C6-C7 | 1.536 |
| C7-C8 | 1.529 |
| C8-C9 | 1.534 |
| C9-O10 | 1.420 |
| C9-N11 | 1.442 |
| N11-C12 | 1.461 |
| C12-C13 | 1.526 |
| C13-C14 | 1.529 |
| C14-N15 | 1.465 |
| N15-C16 | 1.469 |
| C16-N17 | 1.442 |
| N17-C18 | 1.462 |
| C8-C19 | 1.536 |
| C19-C2 | 1.528 |
| C18-C13 | 1.534 |
| O1-H20 | 0.959 |
| C2-H21 | 1.093 |
| C3-H22 | 1.094 |
| C3-H23 | 1.094 |
| C4-H24 | 1.091 |
| C4-H25 | 1.093 |
| C5-H26 | 1.093 |
| C5-H27 | 1.093 |
| C6-H28 | 1.091 |
| C6-H29 | 1.090 |
| C7-H30 | 1.092 |
| C7-H31 | 1.090 |
| C8-H32 | 1.097 |
| C9-H33 | 1.098 |
| O10-H34 | 0.962 |
| N11-H35 | 1.015 |
| C12-H36 | 1.101 |
| C12-H37 | 1.091 |
| C13-H38 | 1.095 |
| C14-H39 | 1.101 |
| C14-H40 | 1.091 |
| N15-H41 | 1.013 |
| C16-H42 | 1.089 |
| C16-H43 | 1.100 |
| N17-H44 | 1.014 |
| C18-H45 | 1.094 |
| C18-H46 | 1.090 |
| C19-H47 | 1.092 |
| C19-H48 | 1.091 |

| angle | value (degrees) |
| --- | --- |
| O1-C2-C3 | 108.5 |
| O1-C2-C19 | 103.2 |
| C3-C2-C19 | 116.5 |
| C2-C3-C4 | 117.1 |
| C3-C4-C5 | 116.1 |
| C4-C5-C6 | 115.1 |
| C5-C6-C7 | 113.5 |
| C6-C7-C8 | 113.6 |
| C7-C8-C9 | 111.7 |
| C7-C8-C19 | 115.4 |
| C9-C8-C19 | 111.2 |
| C8-C9-O10 | 113.2 |
| C8-C9-N11 | 110.5 |
| O10-C9-N11 | 108.8 |